# Computed tautomeric equilibria (isolated molecules, 298.15 K, ±2 kJ/mol)

tautomer A                      tautomer B                      ΔH (A to B) (kJ/mol)  ΔG (A to B) (kJ/mol)
N#CCC(CO)C(=O)NCBr              N#CCC(CO)C(O)=NCBr              57.6                  58.4
N#CCC(CO)C(=O)NCBr              N#CCC(CO)=C(O)NCBr              94.3                  93.5
N#CCNC(=O)C(C=O)CBr             N#CCN=C(O)C(C=O)CBr             49.7                  52.1
N#CCNC(=O)C(C=O)CBr             N#CCNC(=O)C(=CO)CBr             -18.5                 -15.2
N#CCNC(=O)C(C=O)CBr             N#CCNC(O)=C(C=O)CBr             3.9                   8.7
N#CCNC(=O)C(C=O)CBr             N#CCN=C(O)C(=CO)CBr             43.6                  47.1
N#CCNC(=O)CCC(F)(F)F            N#CCN=C(O)CCC(F)(F)F            52.5                  56.2
N#CCNC(=O)CCC(F)(F)F            N#CCNC(O)=CCC(F)(F)F            93.2                  97.1
NC(=O)C(CO)C(=O)NCF             N=C(O)C(CO)=C(O)NCF             110.4                 111.7
NC(=O)C(CO)C(=O)NCF             N=C(O)C(CO)C(=O)NCF             54.1                  55.1
NC(=O)C(CO)C(=O)NCF             NC(O)=C(CO)C(O)=NCF             107.2                 109.2
NC(=O)C(CO)C(=O)NCF             NC(=O)C(CO)C(O)=NCF             52.0                  54.1
NC(=O)C(C[N+](=O)[O-])C(=O)NCS  N=C(O)C(C[N+](=O)[O-])=C(O)NCS  127.6                 131.8
NC(=O)C(C[N+](=O)[O-])C(=O)NCS  NC(O)=C(C=[N+]([O-])O)C(=O)NCS  62.1                  64.9
NC(=O)C(C[N+](=O)[O-])C(=O)NCS  NC(=O)C(C=[N+]([O-])O)=C(O)NCS  55.2                  60.4
NC(=O)C(C[N+](=O)[O-])C(=O)NCS  NC(=O)C(C[N+](=O)[O-])C(O)=NCS  56.3                  59.3
NC(=O)CC(C(=O)NCC(=O)O)C1CC1    N=C(O)CC(C(=O)NCC(=O)O)C1CC1    59.4                  56.2
NC(=O)CC(C(=O)NCC(=O)O)C1CC1    N=C(O)CC(C(O)=NC=C(O)O)C1CC1    189.9                 191.2
NC(=O)CC(C(=O)NCC(=O)O)C1CC1    N=C(O)CC(C(O)=NCC(=O)O)C1CC1    127.8                 130.2
NC(=O)CC(C(=O)NCC(=O)O)C1CC1    NC(O)=CC(C(O)=NCC(=O)O)C1CC1    167.8                 168.9
NC(=O)CC(C(=O)NCCO)C(F)(F)F     N=C(O)CC(C(=O)NCCO)C(F)(F)F     54.2                  54.8
NC(=O)CC(C(=O)NCCO)C(F)(F)F     NC(O)=CC(C(=O)NCCO)C(F)(F)F     92.8                  92.4
NC(=O)CC(C(=O)NCCO)C(F)(F)F     N=C(O)CC(=C(O)NCCO)C(F)(F)F     141.3                 142.3
NC(=O)CC(C(=O)NCCO)C(F)(F)F     NC(O)=CC(=C(O)NCCO)C(F)(F)F     175.0                 177.1
NC(=O)CC(Cc1ccccc1)C(=O)NCC=O   NC(=O)CC(Cc1ccccc1)C(O)=NCC=O   52.4                  51.1
NC(=O)CC(Cc1ccccc1)C(=O)NCC=O   NC(=O)CC(Cc1ccccc1)=C(O)NC=CO   118.6                 121.8
NC(=O)CC(Cc1ccccc1)C(=O)NCC=O   NC(O)=CC(Cc1ccccc1)=C(O)NCC=O   191.1                 193.8
NC(=O)CC(Cc1ccccc1)C(=O)NCC=O   N=C(O)CC(Cc1ccccc1)C(=O)NC=CO   80.8                  86.1
NC(=O)CC(S)C(=O)NCC1CC1         NC(=O)C=C(S)C(O)NCC1CC1         121.9                 119.7
NC(=O)CC(S)C(=O)NCC1CC1         NC(O)=CC(=S)C(O)NCC1CC1         122.3                 122.7
NC(=O)CC(S)C(=O)NCC1CC1         N=C(O)CC(S)=C(O)NCC1CC1         146.2                 143.4
NC(=O)CC(S)C(=O)NCC1CC1         NC(O)=CC(S)=C(O)NCC1CC1         178.1                 177.5
NC(=O)CNC(=O)C(S)C[N+](=O)[O-]  NC(O)=CNC(O)C(S)=C[N+](=O)[O-]  209.9                 215.4
NC(=O)CNC(=O)C(S)C[N+](=O)[O-]  N=C(O)CNC(O)C(S)=C[N+](=O)[O-]  180.4                 186.3
NC(=O)CNC(=O)C(S)C[N+](=O)[O-]  NC(O)=CNC(O)=C(S)C[N+](=O)[O-]  165.3                 169.2
NC(=O)CNC(=O)C(S)C[N+](=O)[O-]  N=C(O)CNC(O)C(=S)C[N+](=O)[O-]  176.5                 182.8
NCC(C(=O)NCC(N)=O)C1CC1         N=C(O)CNC(=O)C(CN)C1CC1         55.0                  58.4
NCC(C(=O)NCC(N)=O)C1CC1         N=C(O)CNC(O)=C(CN)C1CC1         138.1                 141.4
NCC(C(=O)NCC(N)=O)C1CC1         NCC(C(=O)NC=C(N)O)C1CC1         87.7                  91.6
NCC(C(=O)NCC(N)=O)C1CC1         NCC(=C(O)NC=C(N)O)C1CC1         185.6                 188.2
NCC(C(=O)NCC(N)=O)[N+](=O)[O-]  N=C(O)CNC(O)=C(CN)[N+](=O)[O-]  87.6                  89.2
NCC(C(=O)NCC(N)=O)[N+](=O)[O-]  NCC(C(O)=NCC(N)=O)=[N+]([O-])O  72.7                  73.3
NCC(C(=O)NCC(N)=O)[N+](=O)[O-]  NCC(C(=O)NC=C(N)O)[N+](=O)[O-]  85.7                  87.1
NCC(C(=O)NCC(N)=O)[N+](=O)[O-]  N=C(O)CNC(=O)C(CN)[N+](=O)[O-]  58.5                  56.4